**Calculated isomers (isolated molecules, 298.15 K)**

C4H5NO4S (±0.8 kJ/mol)

isomer                       enthalpy above the lowest of these (kJ/mol)
O=C(/C=C(\O)S)C[N+](=O)[O-]  0.0
O=C(/C=C(/O)S)C[N+](=O)[O-]  27.8

C15H16N4O2S2 (±1.4 kJ/mol)

isomer                                      enthalpy above the lowest of these (kJ/mol)
NCc1cccc(NC(=O)c2nccs2)c1/N=C\[C@@H]1CCOS1  0.0
NCc1cccc(NC(=O)c2nccs2)c1/N=C/[C@@H]1CCOS1  8.2

C13H20 (±1 kJ/mol)

isomer                              enthalpy above the lowest of these (kJ/mol)
C(=C\[C@@H]1C[C@H]1C1CCC1)/C1CCC1   0.0
C(=C\[C@@H]1C[C@@H]1C1CCC1)/C1CCC1  1.3
C(=C/[C@@H]1C[C@H]1C1CCC1)/C1CCC1   2.0
C(=C/[C@@H]1C[C@@H]1C1CCC1)/C1CCC1  3.9

C15H21N5S (±1.3 kJ/mol)

isomer                                             enthalpy above the lowest of these (kJ/mol)
C#Cn1nc2c(n1)[C@@H](CCCN1CS[C@@H]3CC[C@@H]31)NCC2  0.0
C#Cn1nc2c(n1)[C@@H](CCCN1CS[C@H]3CC[C@H]31)NCC2    2.9

C19H33N3O (±1.4 kJ/mol)

isomer                                                          enthalpy above the lowest of these (kJ/mol)
O=C(N[C@@H]1CN[C@@H]2CCCN[C@H]21)[C@@H]1CCC[C@H]2CCCC[C@H]2C1   0.0
O=C(N[C@@H]1CN[C@@H]2CCCN[C@H]21)[C@H]1CCC[C@@H]2CCCC[C@@H]2C1  5.6
O=C(N[C@@H]1CN[C@@H]2CCCN[C@@H]21)[C@@H]1CCC[C@H]2CCCC[C@H]2C1  11.2
O=C(N[C@@H]1CN[C@H]2CCCN[C@@H]21)[C@H]1CCC[C@H]2CCCC[C@@H]2C1   13.8

C7H11BNO2P (±2 kJ/mol)

isomer                   enthalpy above the lowest of these (kJ/mol)
C[P@@](CB(O)O)c1ccccn1   0.0
Nc1ccc([P@@H]CB(O)O)cc1  10.1

C14H18N2O3S2 (±1.3 kJ/mol)

isomer                                                     enthalpy above the lowest of these (kJ/mol)
C[C@@]1(S(C)(=O)=O)SC[C@@H](N[C@@H](O)c2ccccc2)[C@H]1C#N   0.0
C[C@@]1(S(C)(=O)=O)SC[C@@H](N[C@H](O)c2ccccc2)[C@H]1C#N    0.2
C[C@@]1(S(C)(=O)=O)SC[C@@H](N[C@@H](O)c2ccccc2)[C@@H]1C#N  18.2
C[C@@]1(S(C)(=O)=O)SC[C@@H](N[C@H](O)c2ccccc2)[C@@H]1C#N   20.5

C4H8N2O3 (±0.8 kJ/mol)

isomer             enthalpy above the lowest of these (kJ/mol)
COC(=O)/C(CN)=N/O  0.0
COC(=O)/C(CN)=N\O  10.7